Calculated enthalpies of homolysis of C=CCC(C)CN (gas phase, 298.15 K, machine-learned potential, ±1.8 kJ/mol):

| bond | radicals formed | enthalpy of homolysis (kJ/mol) |
| --- | --- | --- |
| C-H | [CH]=CCC(C)CN + hydrogen atom, [H] | 465 |
| C-H | C=[C]CC(C)CN + hydrogen atom, [H] | 449 |
| C-H | [CH2]C(CN)CC=C + hydrogen atom, [H] | 425 |
| C-C | vinyl radical, [CH]=C + [CH2]C(C)CN | 421 |
| N-H | C=CCC(C)C[NH] + hydrogen atom, [H] | 415 |
| C-H | C=CC[C](C)CN + hydrogen atom, [H] | 408 |
| C-H | C=CCC(C)[CH]N + hydrogen atom, [H] | 386 |
| C-C | C=CC[CH]CN + methyl radical, [CH3] | 373 |
| C-H | C=C[CH]C(C)CN + hydrogen atom, [H] | 359 |
| C-N | [CH2]C(C)CC=C + amino radical, [NH2] | 359 |
| C-C | C=CC[CH]C + [CH2]N | 340 |
| C-C | allyl radical, [CH2]C=C + C[CH]CN | 310 |